Calculated reaction enthalpies from bond strengths (isolated molecules, 298.15 K, bond dissociation enthalpies in kcal/mol, ±0.5 kcal/mol)

NC(=O)CCCC=O + BrBr → NC(=O)CCC(Br)C=O + Br: ΔH -11.0 kcal/mol
  broken: C-H in NC(=O)CCCC=O 90.4, Br-Br in BrBr 46.0
  formed: C-Br in NC(=O)CCC(Br)C=O 60.2, H-Br in Br 87.2